Calculated isomers (isolated molecules, 298.15 K, ±0.2 kcal/mol)

C5H8N2S:

isomer: ΔH relative to the lowest isomer listed (kcal/mol)
- CSC/C=N/CC#N: 0.0
- CSC/C=N\CC#N: 3.5

C10H17N3O2S2:

- NC[C@@H]1CCCS[C@H](S(=O)(=O)c2cn[nH]c2)C1: 0.0
- NC[C@@H]1CCCS[C@@H](S(=O)(=O)c2cn[nH]c2)C1: 0.5

C10H17P:

- CP(C)[C@H]1[C@@H]2[C@@H](C3CCC3)[C@@H]21: 0.0
- CP(C)[C@@H]1[C@@H]2[C@H](C3CCC3)[C@@H]21: 3.5